Conformers (computed, isolated molecules, atoms numbered as in the SMILES, hydrogens last, ±0.1 kcal/mol)

CCOC(=O)[C@H]1[C@H](C)C[C@@H]1S(C)(=O)=O

| conformer | shape | ΔE (kcal/mol) |
| --- | --- | --- |
| 1 | C1-C2-O3-C4 -180°; C2-O3-C4-O5 0°; O3-C4-C6-C7 59°; C9-C10-S11-C12 -176° | 0.00 |
| 2 | C1-C2-O3-C4 178°; C2-O3-C4-O5 -1°; O3-C4-C6-C7 56°; C9-C10-S11-C12 -179° | 0.00 |
| 3 | C1-C2-O3-C4 82°; C2-O3-C4-O5 0°; O3-C4-C6-C7 58°; C9-C10-S11-C12 -179° | 0.09 |
| 4 | C1-C2-O3-C4 -177°; C2-O3-C4-O5 -1°; O3-C4-C6-C7 112°; C9-C10-S11-C12 77° | 1.25 |

CCOC(=O)[C@@H]1C[C@@H](C#N)S[C@@H](Nc2ccccc2)C1

| conformer | shape | ΔE (kcal/mol) |
| --- | --- | --- |
| 1 | C1-C2-O3-C4 -82°; C2-O3-C4-O5 -2°; O3-C4-C6-C7 -75°; S11-C12-N13-C14 -61°; C12-N13-C14-C15 150°; C4 on C6 equatorial; C9 on C8 axial; N13 on C12 axial | 0.00 |
| 2 | C1-C2-O3-C4 -177°; C2-O3-C4-O5 -1°; O3-C4-C6-C7 68°; S11-C12-N13-C14 -60°; C12-N13-C14-C15 -31°; C4 on C6 equatorial; C9 on C8 axial; N13 on C12 axial | 0.99 |
| 3 | C1-C2-O3-C4 83°; C2-O3-C4-O5 1°; O3-C4-C6-C7 81°; S11-C12-N13-C14 -60°; C12-N13-C14-C15 -28°; C4 on C6 equatorial; C9 on C8 axial; N13 on C12 axial | 1.07 |
| 4 | C1-C2-O3-C4 82°; C2-O3-C4-O5 2°; O3-C4-C6-C7 -168°; S11-C12-N13-C14 -145°; C12-N13-C14-C15 165°; C4 on C6 equatorial; C9 on C8 axial; N13 on C12 axial | 1.21 |
| 5 | C1-C2-O3-C4 -81°; C2-O3-C4-O5 -1°; O3-C4-C6-C7 24°; S11-C12-N13-C14 -145°; C12-N13-C14-C15 -16°; C4 on C6 equatorial; C9 on C8 axial; N13 on C12 axial | 2.76 |